**Enthalpies of isomers (computed, isolated molecules, 298.15 K)**

**C15H17N3O3 (±0.3 kcal/mol)**

| isomer | ΔH relative to the lowest isomer listed (kcal/mol) |
| --- | --- |
| C[C@@H](c1ccccc1)[C@@]1(C(=O)NC(N)=O)CC[C@H](C#N)O1 | 0.0 |
| C[C@@H](c1ccccc1)[C@@]1(C(=O)NC(N)=O)CC[C@@H](C#N)O1 | 0.0 |
| C[C@@H](c1ccccc1)[C@]1(C(=O)NC(N)=O)CC[C@H](C#N)O1 | 0.3 |
| C[C@@H](c1ccccc1)[C@]1(C(=O)NC(N)=O)CC[C@@H](C#N)O1 | 1.5 |

**C19H25N3 (±0.3 kcal/mol)**

| isomer | ΔH relative to the lowest isomer listed (kcal/mol) |
| --- | --- |
| CN(c1cccc2nccnc12)C1CC[C@@H]2CCC[C@H]2CC1 | 0.0 |
| CN(c1cccc2nccnc12)[C@H]1CC[C@H]2CCC[C@H]2CC1 | 0.9 |
| CN(c1cccc2nccnc12)[C@@H]1CC[C@H]2CCC[C@H]2CC1 | 0.9 |

**C8H16N2O2Si (±0.6 kcal/mol)**

| isomer | ΔH relative to the lowest isomer listed (kcal/mol) |
| --- | --- |
| C[Si](C)(C)[C@@H]1C(=O)NC(=O)[C@H]1CN | 0.0 |
| CC(=O)N/C=N\C(=O)C[Si](C)(C)C | 11.0 |
| CC(=O)N[C@@H]1NC(=O)[C@H]1[Si](C)(C)C | 16.7 |
| CC(=O)NCC(=O)/N=C\[Si](C)(C)C | 28.8 |

**C9H11F3O2 (±0.2 kcal/mol)**

| isomer | ΔH relative to the lowest isomer listed (kcal/mol) |
| --- | --- |
| CC(=O)[C@@H]1C=CCC[C@H]1OC(F)(F)F | 0.0 |
| CC(=O)[C@@H]1C=CCC[C@@H]1OC(F)(F)F | 1.5 |

**C11H19ClO (±0.2 kcal/mol)**

| isomer | ΔH relative to the lowest isomer listed (kcal/mol) |
| --- | --- |
| Cl[C@@H]1CCCCC[C@H]2CCOC[C@@H]21 | 0.0 |
| Cl[C@@H]1CCCCC[C@@H]2CCOC[C@H]21 | 2.9 |
| Cl[C@@H]1CCCCC[C@@H]2CCOC[C@@H]21 | 3.9 |
| Cl[C@@H]1CCCCC[C@H]2CCOC[C@H]21 | 4.7 |

**C5H11NO3 (±0.19 kcal/mol)**

| isomer | ΔH relative to the lowest isomer listed (kcal/mol) |
| --- | --- |
| N[C@@H](O)[C@@H](O)C[C@@H]1CO1 | 0.0 |
| N[C@@H](O)[C@@H](O)C[C@H]1CO1 | 1.3 |
| N[C@@H](O)[C@H](O)C[C@H]1CO1 | 1.3 |
| N[C@@H](O)[C@H](O)C[C@@H]1CO1 | 1.4 |